A relaxed molecule, calculated positions (Å). Atoms in no particular order

23
C6H12BNO3
H -1.426 0.772 1.900
C 1.967 -0.807 -0.844
H 2.871 -2.500 -1.920
O -2.219 2.940 -0.722
C 3.081 -1.600 -1.355
H 0.194 -0.780 -2.025
H -1.106 -1.449 1.798
C -0.945 0.419 -0.119
H 0.511 -2.308 -1.191
H 4.030 -1.122 -1.558
C -1.487 1.147 0.885
O 2.718 -1.662 0.027
H -2.657 3.792 -0.769
C -0.155 -1.400 1.270
O -2.707 3.312 1.531
B -2.156 2.493 0.573
H -2.634 2.948 2.412
H 0.239 -2.405 1.147
H 2.126 0.251 -0.660
N -0.358 -0.809 -0.035
C 0.543 -1.221 -1.091
H -0.984 0.815 -1.128
H 0.551 -0.825 1.876

Bonds of each atom but hydrogen, with their lengths:
C2: C5 1.460, O12 1.433, H19 1.086, C21 1.503
O4: H13 0.959, B16 1.371
C5: C2 1.460, H3 1.083, H10 1.082, O12 1.430
C8: C11 1.353, N20 1.364, H22 1.085
C11: H1 1.084, C8 1.353, B16 1.535
O12: C2 1.433, C5 1.430
C14: H7 1.089, H18 1.086, N20 1.447, H23 1.094
O15: B16 1.376, H17 0.956
B16: O4 1.371, C11 1.535, O15 1.376
N20: C8 1.364, C14 1.447, C21 1.448
C21: C2 1.503, H6 1.090, H9 1.092, N20 1.448

Double bond: C8=C11

SMILES: CN(/C=C/B(O)O)C[C@@H]1CO1

Atoms in the order of the SMILES: C14, N20, C8, C11, B16, O15, O4, C21, C2, C5, O12